Distorted molecules, calculated positions (Å) and forces (eV/Å, ±0.009). Atoms in the order of the SMILES, hydrogens last

# COC(=O)[C@H]1C(=O)N[C@H]1c1ccc(C)cc1

Energy above the relaxed shape: 0.148 eV

C1: at (-2.455, 1.686, -0.625); force (0.026, -0.032, 0.012)
O2: at (-2.328, 0.530, 0.213); force (-0.009, 0.014, -0.019)
C3: at (-1.729, 0.759, 1.385); force (-0.007, -0.031, -0.011)
O4: at (-1.372, 1.844, 1.766); force (0.011, 0.036, 0.010)
C5: at (-1.494, -0.514, 2.145); force (0.009, -0.002, 0.022)
C6: at (-2.307, -1.765, 1.759); force (0.031, -0.003, -0.001)
O7: at (-3.456, -2.096, 1.843); force (-0.024, -0.008, 0.000)
N8: at (-1.181, -2.402, 1.313); force (-0.002, 0.043, 0.015)
C9: at (-0.241, -1.340, 1.668); force (-0.002, -0.009, -0.020)
C10: at (0.593, -0.778, 0.555); force (-0.027, -0.018, -0.046)
C11: at (1.734, -0.040, 0.864); force (-0.010, -0.004, 0.038)
C12: at (2.498, 0.537, -0.141); force (0.008, 0.015, -0.019)
C13: at (2.146, 0.390, -1.483); force (0.022, -0.060, 0.029)
C14: at (2.956, 1.040, -2.567); force (1.121, -3.245, 0.490)
C15: at (1.010, -0.358, -1.786); force (-0.016, -0.016, -0.004)
C16: at (0.238, -0.934, -0.783); force (0.017, 0.022, 0.056)
H17: at (-3.047, 2.448, -0.127); force (-0.010, 0.013, 0.009)
H18: at (-1.470, 2.084, -0.855); force (-0.004, 0.005, -0.003)
H19: at (-2.950, 1.337, -1.524); force (-0.010, 0.002, -0.006)
H20: at (-1.494, -0.301, 3.210); force (-0.003, -0.002, -0.010)
H21: at (-1.029, -3.360, 1.047); force (-0.001, -0.022, -0.009)
H22: at (0.395, -1.599, 2.516); force (0.001, -0.001, 0.007)
H23: at (2.026, 0.085, 1.899); force (0.001, 0.005, -0.003)
H24: at (3.382, 1.105, 0.119); force (-0.005, -0.008, -0.002)
H25: at (2.644, 1.980, -2.729); force (-1.162, 3.454, -0.574)
H26: at (2.866, 0.496, -3.506); force (0.028, -0.064, 0.037)
H27: at (4.010, 1.085, -2.299); force (0.017, -0.077, 0.011)
H28: at (0.724, -0.496, -2.821); force (0.009, 0.001, -0.003)
H29: at (-0.646, -1.502, -1.037); force (-0.009, -0.008, -0.004)

# O=C(CCCl)c1ccco1

Energy above the relaxed shape: 0.130 eV

O1: at (-0.246, 1.004, 1.762); force (-0.022, 0.173, -0.025)
C2: at (0.034, 0.322, 0.797); force (0.054, -0.596, -0.180)
C3: at (1.058, -0.803, 0.872); force (-0.648, -0.269, 0.478)
C4: at (1.625, -0.877, 2.281); force (0.131, -0.860, -0.653)
Cl5: at (2.847, -2.212, 2.307); force (-0.236, 0.280, 0.167)
C6: at (-0.630, 0.514, -0.495); force (0.176, -0.652, 0.604)
C7: at (-1.597, 1.376, -0.889); force (0.000, 1.021, 1.500)
C8: at (-1.816, 1.127, -2.228); force (-1.041, -0.120, -2.029)
C9: at (-1.026, 0.084, -2.580); force (0.168, -0.554, -0.299)
O10: at (-0.312, -0.343, -1.517); force (0.352, 0.523, 0.063)
H11: at (1.857, -0.610, 0.157); force (-0.039, -0.138, -0.063)
H12: at (0.565, -1.765, 0.603); force (0.374, 0.658, 0.024)
H13: at (2.134, 0.024, 2.511); force (0.528, 0.699, 0.298)
H14: at (0.901, -1.071, 3.061); force (-0.147, -0.142, -0.130)
H15: at (-2.072, 2.120, -0.257); force (0.243, -0.212, -0.183)
H16: at (-2.529, 1.590, -2.896); force (0.182, 0.063, 0.192)
H17: at (-0.875, -0.457, -3.504); force (-0.073, 0.124, 0.234)